Geometry, computed (isolated molecules, Å, at the energy minimum)

**CSCC#C[SiH3], C4H8SSi**

Rotational constants (GHz): 5.664, 0.844, 0.777

14
CSCC#C[SiH3] C4H8SSi
C -0.4225 0.2319 -0.7885
H -1.1858 -1.8507 1.8453
S -0.4706 -2.4676 -0.3735
H 2.0746 2.5237 0.9054
Si 1.3626 2.6478 -0.3781
C 0.2929 1.1984 -0.6166
H 2.3419 2.7270 -1.4745
H 0.3981 -1.1394 1.4341
H 0.2678 -2.8646 1.8259
H 0.5415 3.8700 -0.3640
C -0.2311 -2.0228 1.3524
C -1.2664 -0.9429 -0.9485
H -2.2088 -0.8034 -0.4187
H -1.4944 -1.1075 -2.0008

**CSCC#Cc1ccc(C#N)cc1, C11H9NS**

Rotational constants (GHz): 2.593, 0.226, 0.218

22
CSCC#Cc1ccc(C#N)cc1 C11H9NS
H 1.3608 1.6173 -0.0071
C -1.2137 -0.7415 3.1932
C -0.5344 -0.6369 1.9103
H 0.0932 -2.3124 -1.1338
H -2.3994 1.3396 1.5394
N 3.0898 0.2064 -5.1909
S -1.7951 0.8584 3.8183
H 1.2188 -2.0491 -3.3253
C 1.9607 0.9716 -1.9608
H -3.7389 0.5592 2.4230
C 1.3316 0.8210 -0.7362
H -2.0560 -1.4298 3.1210
H -3.3415 2.2593 2.7279
C 0.0037 -0.5135 0.8346
C -2.9288 1.2827 2.4879
H 2.4843 1.8856 -2.1988
C 0.6529 -0.3641 -0.4291
H -0.5347 -1.1244 3.9542
C 2.5675 0.0862 -4.1641
C 1.9183 -0.0656 -2.8947
C 0.6162 -1.3980 -1.3717
C 1.2447 -1.2520 -2.5970

**CSCC#Cc1ccncc1, C9H9NS**

Rotational constants (GHz): 2.851, 0.355, 0.339

20
CSCC#Cc1ccncc1 C9H9NS
C -1.3857 0.1016 -3.3288
C 0.4563 1.2679 -1.7143
C 0.0204 1.8377 -2.9024
H -0.3392 0.7700 2.5969
C -0.0745 0.0371 -1.3246
H -0.8303 -0.3345 3.9099
H 0.0645 1.1497 4.2812
H -1.4620 -1.5068 -1.9046
H 2.0114 -2.3164 2.0406
C 0.7016 -1.1217 0.9139
C 0.3387 -0.5914 -0.1098
C -0.0579 0.3467 3.5586
H -2.1176 -0.3402 -3.9922
H 0.4180 2.7921 -3.2224
C -1.0217 -0.5549 -2.1616
H 0.3282 -2.3757 2.5556
S 1.5308 -0.4873 3.4395
H 1.1931 1.7651 -1.1012
C 1.1109 -1.7186 2.1763
N -0.8849 1.2794 -3.7107

**C[Si](C)(C)C#CCC(N)=O, C7H13NOSi**

Rotational constants (GHz): 2.316, 0.432, 0.412

23
C[Si](C)(C)C#CCC(N)=O C7H13NOSi
H -2.0354 0.6499 1.3925
C -2.5960 -0.9765 2.5162
H -0.0204 -0.5470 -3.0516
O -3.3489 -1.4575 3.3386
H 3.2483 -0.6042 -0.3151
H 3.5051 0.9505 -1.1100
C 2.8556 0.4070 -0.4222
C 0.4316 2.1105 -1.2001
H -3.4160 0.8770 2.4328
C 0.0645 -0.5294 0.1540
H 1.6112 0.0016 -3.4446
H -0.5987 2.1007 -1.5574
N -2.6878 0.2935 2.0660
H 0.4527 2.6202 -0.2364
H 2.9108 0.8939 0.5515
H 1.3717 -1.5292 -2.5994
C -0.6147 -1.1433 0.9543
C 1.0073 -0.5059 -2.6909
Si 1.1054 0.3786 -1.0559
H 1.0240 2.6979 -1.9032
H -0.8729 -2.1725 2.7707
H -1.9328 -2.6972 1.4833
C -1.4647 -1.8188 1.9269